Calculated conformers of CCC(C)(C)c1cnnn1C#Cc1c(Br)ccc(O)c1B(O)O (isolated molecules, atoms numbered as in the SMILES, hydrogens last, machine-learned potential, ±0.004 eV)

| conformer | shape | ΔE (eV) |
| --- | --- | --- |
| 1 | C1-C2-C3-C4 66°; C2-C3-C6-C7 123°; C17-C18-O19-H38 179°; C18-C20-B21-O22 -176°; C20-B21-O22-H39 0°; hydrogen bond O19-H···O23 1.72 Å | 0.000 |
| 2 | C1-C2-C3-C4 -174°; C2-C3-C6-C7 124°; C17-C18-O19-H38 -179°; C18-C20-B21-O22 176°; C20-B21-O22-H39 -1°; hydrogen bond O19-H···O23 1.74 Å | 0.040 |
| 3 | C1-C2-C3-C4 -66°; C2-C3-C6-C7 -121°; C17-C18-O19-H38 173°; C18-C20-B21-O22 -155°; C20-B21-O22-H39 -178°; hydrogen bond O19-H···O23 1.80 Å | 0.360 |